## Isomers, computed (isolated molecules, 298.15 K, ±0.2 kcal/mol)

### C16H25F2N4P

| isomer | enthalpy above the lowest of these (kcal/mol) |
| --- | --- |
| C#Cn1cc(NNCC[C@H]2CCC[C@@H](P(C)C)C2)c(C(F)F)n1 | 0.0 |
| C#Cn1cc(NNCC[C@H]2CCC[C@H](P(C)C)C2)c(C(F)F)n1 | 2.6 |

### C9H11NOS

| isomer | enthalpy above the lowest of these (kcal/mol) |
| --- | --- |
| C=CC/C(Cc1cccs1)=N\O | 0.0 |
| C=CC/C(Cc1cccs1)=N/O | 0.3 |

### C5H7NO4

| isomer | enthalpy above the lowest of these (kcal/mol) |
| --- | --- |
| O=C[C@H]1C[C@@H]([N+](=O)[O-])CO1 | 0.0 |
| O=C[C@H]1C[C@H]([N+](=O)[O-])CO1 | 0.4 |

### C6H9FO2

| isomer | enthalpy above the lowest of these (kcal/mol) |
| --- | --- |
| O=C[C@H](CCF)[C@H]1CO1 | 0.0 |
| O=C[C@H](CCF)[C@@H]1CO1 | 0.5 |